Conformers of COc1ccc([C@@H]2C(=O)NC(=O)[C@H]2CC#N)cc1, calculated (gas phase, atoms numbered as in the SMILES, hydrogens last, ±0.1 kcal/mol)

conformer	shape	energy above the lowest (kcal/mol)
1	C1-O2-C3-C4 -179°; C5-C6-C7-C8 48°; C11-C13-C14-C15 69°	0.00
2	C1-O2-C3-C4 0°; C5-C6-C7-C8 -135°; C11-C13-C14-C15 179°	0.64
3	C1-O2-C3-C4 0°; C5-C6-C7-C8 42°; C11-C13-C14-C15 179°	0.95
4	C1-O2-C3-C4 0°; C5-C6-C7-C8 -131°; C11-C13-C14-C15 -73°	2.81